## Enthalpies of homolysis, calculated (isolated molecules, 298.15 K, machine-learned potential, ±0.5 kcal/mol)

### C=CCCCCCC(C)C

| bond | radicals formed | enthalpy of homolysis (kcal/mol) |
| --- | --- | --- |
| C-H | [CH]=CCCCCCC(C)C + [H] (hydrogen atom) | 111.1 |
| C-H | C=[C]CCCCCC(C)C + [H] (hydrogen atom) | 107.5 |
| C-H | [CH2]C(C)CCCCCC=C + [H] (hydrogen atom) | 101.7 |
| C-C | [CH]=C (vinyl radical) + [CH2]CCCCC(C)C | 100.2 |
| C-H | C=CC[CH]CCCC(C)C + [H] (hydrogen atom) | 99.2 |
| C-H | C=CCCCC[CH]C(C)C + [H] (hydrogen atom) | 99.1 |
| C-H | C=CCC[CH]CCC(C)C + [H] (hydrogen atom) | 98.9 |
| C-H | C=CCCC[CH]CC(C)C + [H] (hydrogen atom) | 98.5 |
| C-H | C=CCCCCC[C](C)C + [H] (hydrogen atom) | 96.7 |
| C-C | [CH2]CC=C + [CH2]CCC(C)C | 89.2 |
| C-C | [CH2]CCC=C + [CH2]CC(C)C | 88.8 |
| C-C | [CH2]CCCC=C + [CH2]C(C)C | 88.7 |
| C-C | C=CCCCCC[CH]C + [CH3] (methyl radical) | 87.9 |
| C-C | [CH2]CCCCC=C + C[CH]C (isopropyl radical) | 87.2 |
| C-H | C=C[CH]CCCCC(C)C + [H] (hydrogen atom) | 85.9 |
| C-C | [CH2]C=C (allyl radical) + [CH2]CCCC(C)C | 74.5 |

### COC(C)=NCc1ccc(N)cc1

| bond | radicals formed | enthalpy of homolysis (kcal/mol) |
| --- | --- | --- |
| C-H | COC(C)=NCc1c[c]c(N)cc1 + [H] (hydrogen atom) | 112.9 |
| C-H | COC(C)=NCc1[c]cc(N)cc1 + [H] (hydrogen atom) | 112.2 |
| C-N | COC(C)=NCc1cc[c]cc1 + [NH2] (amino radical) | 103.9 |
| C-H | [CH2]OC(C)=NCc1ccc(N)cc1 + [H] (hydrogen atom) | 98.9 |
| C-O | C[O] (methoxy radical) + C[C]=NCc1ccc(N)cc1 | 96.2 |
| C-H | [CH2]C(=NCc1ccc(N)cc1)OC + [H] (hydrogen atom) | 95.8 |
| C-C | CO[C]=NCc1ccc(N)cc1 + [CH3] (methyl radical) | 95.2 |
| C-C | [CH2]N=C(C)OC + Nc1cc[c]cc1 | 92.0 |
| N-H | COC(C)=NCc1ccc([NH])cc1 + [H] (hydrogen atom) | 90.0 |
| C-H | COC(C)=N[CH]c1ccc(N)cc1 + [H] (hydrogen atom) | 76.9 |
| C-O | [CH3] (methyl radical) + CC([O])=NCc1ccc(N)cc1 | 71.4 |
| C-N | COC(C)=[N] + [CH2]c1ccc(N)cc1 | 66.4 |

### NC(=O)CN=CCF

| bond | radicals formed | enthalpy of homolysis (kcal/mol) |
| --- | --- | --- |
| N-H | [NH]C(=O)CN=CCF + [H] (hydrogen atom) | 116.1 |
| C-N | [NH2] (amino radical) + O=[C]CN=CCF | 101.9 |
| C-F | [CH2]C=NCC(N)=O + [F] (fluorine atom) | 98.4 |
| C-H | NC(=O)CN=[C]CF + [H] (hydrogen atom) | 98.2 |
| C-C | [CH]=NCC(N)=O + [CH2]F | 90.8 |
| C-H | NC(=O)CN=C[CH]F + [H] (hydrogen atom) | 86.8 |
| C-H | NC(=O)[CH]N=CCF + [H] (hydrogen atom) | 83.9 |
| C-C | N[C]=O + [CH2]N=CCF | 76.3 |
| C-N | [CH2]C(N)=O + [N]=CCF | 74.1 |

### c1ccc2occc2c1

| bond | radicals formed | enthalpy of homolysis (kcal/mol) |
| --- | --- | --- |
| C-H | [c]1coc2ccccc12 + [H] (hydrogen atom) | 120.1 |
| C-H | [c]1cc2ccccc2o1 + [H] (hydrogen atom) | 119.4 |
| C-H | [c]1cccc2ccoc12 + [H] (hydrogen atom) | 115.0 |
| C-H | [c]1cccc2occc12 + [H] (hydrogen atom) | 113.4 |
| C-H | [c]1ccc2occc2c1 + [H] (hydrogen atom) | 113.2 |
| C-H | [c]1ccc2ccoc2c1 + [H] (hydrogen atom) | 113.1 |

### OCCC(O)CS

| bond | radicals formed | enthalpy of homolysis (kcal/mol) |
| --- | --- | --- |
| O-H | [O]C(CS)CCO + [H] (hydrogen atom) | 107.1 |
| O-H | [O]CCC(O)CS + [H] (hydrogen atom) | 104.6 |
| C-H | OC[CH]C(O)CS + [H] (hydrogen atom) | 100.7 |
| C-O | OCC[CH]CS + [OH] (hydroxyl radical) | 96.7 |
| C-O | [OH] (hydroxyl radical) + [CH2]CC(O)CS | 94.6 |
| C-H | OCCC(O)[CH]S + [H] (hydrogen atom) | 94.3 |
| C-H | O[CH]CC(O)CS + [H] (hydrogen atom) | 92.9 |
| C-H | OCC[C](O)CS + [H] (hydrogen atom) | 90.9 |
| C-C | [CH2]O + [CH2]C(O)CS | 88.0 |
| C-C | [CH2]CO + O[CH]CS | 86.8 |
| S-H | OCCC(O)C[S] + [H] (hydrogen atom) | 86.6 |
| C-C | O[CH]CCO + [CH2]S | 79.9 |
| C-S | [CH2]C(O)CCO + [SH] (sulfanyl radical) | 76.3 |

### C[Si](C)(C)CC(N)=S

| bond | radicals formed | enthalpy of homolysis (kcal/mol) |
| --- | --- | --- |
| C-H | [CH2][Si](C)(C)CC(N)=S + [H] (hydrogen atom) | 101.3 |
| C-N | C[Si](C)(C)C[C]=S + [NH2] (amino radical) | 96.5 |
| N-H | C[Si](C)(C)CC([NH])=S + [H] (hydrogen atom) | 95.5 |
| C-H | C[Si](C)(C)[CH]C(N)=S + [H] (hydrogen atom) | 93.2 |
| C-Si | [CH3] (methyl radical) + C[Si](C)CC(N)=S | 92.3 |
| C-C | [CH2][Si](C)(C)C + N[C]=S | 86.0 |
| C-Si | C[Si](C)C + [CH2]C(N)=S | 84.5 |